Enthalpies of homolysis of FC=CS, computed (isolated molecules, 298.15 K, machine-learned potential, ±0.016 eV)

| bond | radicals formed | enthalpy of homolysis (eV) |
| --- | --- | --- |
| C-F | fluorine atom, [F] + [CH]=CS | 5.368 |
| C-S | [CH]=CF + sulfanyl radical, [SH] | 3.895 |
| C-H | F[C]=CS + hydrogen atom, [H] | 4.943 |
| C-H | FC=[C]S + hydrogen atom, [H] | 4.646 |
| S-H | FC=C[S] + hydrogen atom, [H] | 3.454 |